# Computed vibrations (gas phase, harmonic)

## CC(=O)N[C@H]1CO[C@H](N)C1, C6H12N2O2

Frequencies (harmonic, cm-1): 32, 45, 59, 101, 121, 219, 306, 353, 377, 429, 437, 454, 511, 609, 639, 693, 762, 811, 866, 909, 923, 947, 953, 1010, 1026, 1056, 1061, 1083, 1117, 1158, 1204, 1247, 1250, 1288, 1305, 1323, 1361, 1378, 1391, 1409, 1449, 1480, 1491, 1494, 1525, 1545, 1668, 1743, 3011, 3058, 3064, 3090, 3114, 3123, 3140, 3145, 3152, 3511, 3603, 3637
Zero-point energy: 119.0 kcal/mol
Entropy at 298.15 K (vibrations below 60 cm^-1 counted as 60): 427.7 J/(mol K)
Rotational constants (GHz): 2.878, 0.735, 0.704

## CC(=O)N[C@H]1CO[C@H](OC(C)=O)C1, C8H13NO4

Frequencies (harmonic, cm-1): 22, 45, 50, 56, 64, 78, 104, 158, 186, 213, 275, 362, 370, 408, 454, 458, 516, 603, 610, 641, 646, 767, 789, 848, 902, 931, 946, 952, 997, 1007, 1012, 1034, 1047, 1061, 1073, 1107, 1140, 1181, 1228, 1245, 1280, 1290, 1296, 1320, 1344, 1388, 1391, 1399, 1411, 1419, 1478, 1481, 1487, 1489, 1495, 1518, 1543, 1744, 1788, 3049, 3057, 3065, 3088, 3114, 3137, 3139, 3143, 3146, 3157, 3164, 3182, 3655
Zero-point energy: 134.7 kcal/mol
Entropy at 298.15 K (vibrations below 60 cm^-1 counted as 60): 502.7 J/(mol K)
Rotational constants (GHz): 2.509, 0.335, 0.323

## CC(=O)N[C@H]1CO[C@H](OP(=O)(O)O)C1, C6H12NO6P

Frequencies (harmonic, cm-1): 33, 40, 53, 76, 89, 100, 140, 175, 212, 220, 289, 296, 349, 358, 402, 414, 434, 460, 465, 473, 514, 570, 601, 643, 728, 763, 790, 872, 903, 927, 940, 945, 971, 979, 1010, 1030, 1060, 1062, 1108, 1123, 1134, 1144, 1166, 1213, 1262, 1301, 1312, 1321, 1339, 1367, 1396, 1401, 1407, 1447, 1480, 1490, 1496, 1517, 1559, 1743, 3059, 3089, 3094, 3109, 3128, 3146, 3148, 3154, 3160, 3672, 3769, 3866
Zero-point energy: 128.0 kcal/mol
Entropy at 298.15 K (vibrations below 60 cm^-1 counted as 60): 512.3 J/(mol K)
Rotational constants (GHz): 1.769, 0.306, 0.297

## CC(=O)N[C@H]1CO[C@H](S)C1, C6H11NO2S

Frequencies (harmonic, cm-1): 37, 49, 50, 106, 115, 213, 248, 294, 352, 390, 438, 453, 459, 615, 635, 690, 724, 783, 847, 928, 936, 937, 950, 967, 1014, 1037, 1061, 1084, 1098, 1146, 1215, 1249, 1259, 1283, 1297, 1328, 1345, 1377, 1387, 1409, 1480, 1490, 1495, 1517, 1544, 1744, 2705, 3038, 3058, 3073, 3122, 3128, 3136, 3142, 3144, 3150, 3636
Zero-point energy: 107.8 kcal/mol
Entropy at 298.15 K (vibrations below 60 cm^-1 counted as 60): 436.4 J/(mol K)
Rotational constants (GHz): 2.905, 0.548, 0.520

## CC(=O)O[C@H]1C[C@H](C(C)=O)CO1, C8H12O4

Frequencies (harmonic, cm-1): 22, 44, 48, 62, 80, 113, 123, 174, 212, 236, 325, 379, 429, 513, 548, 603, 606, 621, 664, 776, 839, 880, 937, 949, 960, 975, 982, 993, 1032, 1043, 1072, 1108, 1126, 1146, 1189, 1214, 1256, 1270, 1310, 1315, 1349, 1380, 1390, 1400, 1413, 1418, 1472, 1480, 1486, 1488, 1493, 1532, 1778, 1814, 3041, 3048, 3066, 3068, 3090, 3098, 3109, 3140, 3152, 3159, 3165, 3182
Zero-point energy: 123.5 kcal/mol
Entropy at 298.15 K (vibrations below 60 cm^-1 counted as 60): 478.8 J/(mol K)
Rotational constants (GHz): 2.403, 0.445, 0.434

## CC(=O)O[C@H]1C[C@@H](C(C)=O)CO1, C8H12O4

Frequencies (harmonic, cm-1): 42, 62, 82, 103, 117, 123, 142, 214, 223, 265, 359, 378, 421, 499, 570, 582, 602, 645, 686, 775, 806, 878, 941, 951, 973, 985, 997, 1001, 1027, 1045, 1073, 1085, 1110, 1169, 1201, 1213, 1251, 1265, 1286, 1332, 1344, 1367, 1380, 1396, 1410, 1416, 1473, 1484, 1486, 1487, 1488, 1527, 1775, 1795, 3038, 3042, 3061, 3072, 3094, 3110, 3126, 3141, 3152, 3163, 3165, 3180
Zero-point energy: 123.9 kcal/mol
Entropy at 298.15 K (vibrations below 60 cm^-1 counted as 60): 462.0 J/(mol K)
Rotational constants (GHz): 1.372, 0.780, 0.609